## Deprotonation enthalpies, calculated (gas phase, 298.15 K, from a machine-learned potential, ±0.6 kcal/mol)

### O=[N+]([O-])c1ccc2cc(CO)oc2c1

ion formed,atom,deprotonation enthalpy (kcal/mol)
O=[N+]([O-])c1ccc2cc(C[O-])oc2c1,O,355.6

### O=[N+]([O-])c1ccc2cc(O)oc2c1

ion formed,atom,deprotonation enthalpy (kcal/mol)
O=[N+]([O-])c1ccc2cc([O-])oc2c1,O,311.9

### OCc1cc2ccc(-c3ccccc3)cc2o1

ion formed,atom,deprotonation enthalpy (kcal/mol)
[O-]Cc1cc2ccc(-c3ccccc3)cc2o1,O,363.5

### OCc1cc2ccc(Br)cc2o1

ion formed,atom,deprotonation enthalpy (kcal/mol)
[O-]Cc1cc2ccc(Br)cc2o1,O,361.3

### OCc1cc2ccc(Cc3ccccc3)cc2o1

ion formed,atom,deprotonation enthalpy (kcal/mol)
[O-]Cc1cc2ccc(Cc3ccccc3)cc2o1,O,364.5

### OCc1cc2ccc(Cl)cc2o1

ion formed,atom,deprotonation enthalpy (kcal/mol)
[O-]Cc1cc2ccc(Cl)cc2o1,O,361.7

### OCc1cc2ccc(F)cc2o1

ion formed,atom,deprotonation enthalpy (kcal/mol)
[O-]Cc1cc2ccc(F)cc2o1,O,362.9